# Bond lengths and angles, computed (gas phase, atoms numbered as in the SMILES, hydrogens last)

## CC(=O)N[C@H]1C(=O)NC(=O)[C@@H]1S(C)(=O)=O

| bond | length (Å) |
| --- | --- |
| C1-C2 | 1.502 |
| C2=O3 | 1.221 |
| C2-N4 | 1.360 |
| N4-C5 | 1.431 |
| C5-C6 | 1.535 |
| C6=O7 | 1.198 |
| C6-N8 | 1.383 |
| N8-C9 | 1.374 |
| C9=O10 | 1.204 |
| C9-C11 | 1.522 |
| C11-S12 | 1.788 |
| S12-C13 | 1.758 |
| S12=O14 | 1.434 |
| S12=O15 | 1.434 |
| C11-C5 | 1.538 |

| angle | value (degrees) |
| --- | --- |
| C1-C2-O3 | 123.6 |
| C1-C2-N4 | 116.4 |
| O3-C2-N4 | 120.0 |
| C2-N4-C5 | 119.2 |
| N4-C5-C6 | 112.4 |
| N4-C5-C11 | 115.3 |
| C6-C5-C11 | 103.8 |
| C5-C6-O7 | 126.6 |
| C5-C6-N8 | 107.2 |
| O7-C6-N8 | 126.2 |
| C6-N8-C9 | 114.9 |
| N8-C9-O10 | 126.0 |
| N8-C9-C11 | 107.3 |
| O10-C9-C11 | 126.8 |

## CC(=O)N[C@H]1C(=O)NC(=O)[C@H]1c1ccc(Cl)cc1

| bond | length (Å) |
| --- | --- |
| C1-C2 | 1.504 |
| C2=O3 | 1.220 |
| C2-N4 | 1.360 |
| N4-C5 | 1.431 |
| C5-C6 | 1.519 |
| C6=O7 | 1.205 |
| C6-N8 | 1.377 |
| N8-C9 | 1.394 |
| C9=O10 | 1.201 |
| C9-C11 | 1.525 |
| C11-C12 | 1.510 |
| C12:C13 | 1.394 |
| C13:C14 | 1.390 |
| C14:C15 | 1.388 |
| C15-Cl16 | 1.731 |
| C15:C17 | 1.388 |
| C17:C18 | 1.389 |
| C11-C5 | 1.549 |
| C18:C12 | 1.394 |

| angle | value (degrees) |
| --- | --- |
| C1-C2-O3 | 123.2 |
| C1-C2-N4 | 115.9 |
| O3-C2-N4 | 120.9 |
| C2-N4-C5 | 119.5 |
| N4-C5-C6 | 110.1 |
| N4-C5-C11 | 117.6 |
| C6-C5-C11 | 104.0 |
| C5-C6-O7 | 126.9 |
| C5-C6-N8 | 106.5 |
| O7-C6-N8 | 126.6 |
| C6-N8-C9 | 114.1 |
| N8-C9-O10 | 124.5 |
| N8-C9-C11 | 107.3 |
| O10-C9-C11 | 128.2 |